Calculated bond strengths of CC(=O)Oc1cccc(C(=O)CC(F)(F)F)c1 (isolated molecules, 298.15 K, machine-learned potential, ±0.03 eV)

bond,radicals formed,bond dissociation enthalpy (eV)
C-F,CC(=O)Oc1cccc(C(=O)C[C](F)F)c1 + [F],5.480
C-H,CC(=O)Oc1[c]ccc(C(=O)CC(F)(F)F)c1 + [H],4.949
C-H,CC(=O)Oc1c[c]cc(C(=O)CC(F)(F)F)c1 + [H],4.910
C-H,CC(=O)Oc1cc[c]c(C(=O)CC(F)(F)F)c1 + [H],4.885
C-H,CC(=O)Oc1[c]c(C(=O)CC(F)(F)F)ccc1 + [H],4.838
C-O,CC([O])=O + O=C(CC(F)(F)F)c1c[c]ccc1,4.340
C-H,[CH2]C(=O)Oc1cccc(C(=O)CC(F)(F)F)c1 + [H],4.272
C-C,CC(=O)Oc1c[c]ccc1 + O=[C]CC(F)(F)F,4.263
C-H,CC(=O)Oc1cccc(C(=O)[CH]C(F)(F)F)c1 + [H],4.256
C-C,[CH3] + O=[C]Oc1cccc(C(=O)CC(F)(F)F)c1,4.085
C-C,[CH2]C(=O)c1cccc(OC(C)=O)c1 + F[C](F)F,3.967
C-C,CC(=O)Oc1cccc([C]=O)c1 + [CH2]C(F)(F)F,3.622
C-O,C[C]=O + [O]c1cccc(C(=O)CC(F)(F)F)c1,3.356